## Computed proton affinities of CN(C)C1CCN(Cc2ccccc2)CC1 (isolated molecules, 298.15 K, ±0.6 kcal/mol)

ion formed: atom, proton affinity (kcal/mol)
CN(C)C1CC[NH+](Cc2ccccc2)CC1: N, 235.9
C[NH+](C)C1CCN(Cc2ccccc2)CC1: N, 233.7